Computed conformers of O=S(=O)(Nc1ccncc1)[C@@H]1CC[C@@H]2CC[C@@H]21 (gas phase, atoms numbered as in the SMILES, hydrogens last, ±0.004 eV)

conformer: shape | ΔE (eV)
1: O1-S2-N4-C5 -172°; S2-N4-C5-C6 -34°; O1-S2-C11-C12 43° | 0.000
2: O1-S2-N4-C5 172°; S2-N4-C5-C6 -145°; O1-S2-C11-C12 54° | 0.002
3: O1-S2-N4-C5 172°; S2-N4-C5-C6 33°; O1-S2-C11-C12 57° | 0.002
4: O1-S2-N4-C5 -180°; S2-N4-C5-C6 140°; O1-S2-C11-C12 -68° | 0.024